## Bond dissociation enthalpy by substituent, calculated (gas phase, 298.15 K, machine-learned potential, ±1.8 kJ/mol)

| substituent | molecule | product | bond dissociation enthalpy (kJ/mol) |
| --- | --- | --- | --- |
| carbamoyl | C=CC(=C)C(N)=O | C=[C]C(=C)C(N)=O + [H] | 412.6 |
| methoxycarbonyl | C=CC(=C)C(=O)OC | C=[C]C(=C)C(=O)OC + [H] | 419.9 |
| 4-methoxyphenyl | C=CC(=C)c1ccc(OC)cc1 | C=[C]C(=C)c1ccc(OC)cc1 + [H] | 420.9 |
| 4-methylphenyl | C=CC(=C)c1ccc(C)cc1 | C=[C]C(=C)c1ccc(C)cc1 + [H] | 421.0 |
| isopropyl | C=CC(=C)C(C)C | C=[C]C(=C)C(C)C + [H] | 421.0 |
| 4-pyridyl | C=CC(=C)c1ccncc1 | C=[C]C(=C)c1ccncc1 + [H] | 421.0 |
| isopropenyl | C=CC(=C)C(=C)C | C=[C]C(=C)C(=C)C + [H] | 421.1 |
| carboxy | C=CC(=C)C(=O)O | C=[C]C(=C)C(=O)O + [H] | 421.2 |
| 4-chlorophenyl | C=CC(=C)c1ccc(Cl)cc1 | C=[C]C(=C)c1ccc(Cl)cc1 + [H] | 421.3 |
| 4-fluorophenyl | C=CC(=C)c1ccc(F)cc1 | C=[C]C(=C)c1ccc(F)cc1 + [H] | 421.5 |
| 4-nitrophenyl | C=CC(=C)c1ccc([N+](=O)[O-])cc1 | C=[C]C(=C)c1ccc([N+](=O)[O-])cc1 + [H] | 421.5 |
| 4-(trifluoromethyl)phenyl | C=CC(=C)c1ccc(C(F)(F)F)cc1 | C=[C]C(=C)c1ccc(C(F)(F)F)cc1 + [H] | 421.6 |
| vinyl | C=CC(=C)C=C | C=[C]C(=C)C=C + [H] | 421.7 |
| methylsulfinyl | C=CC(=C)S(C)=O | C=[C]C(=C)S(C)=O + [H] | 423.5 |
| H | 1,3-butadiene, C=CC=C | C=[C]C=C + [H] | 424.1 |
| methylthio | C=CC(=C)SC | C=[C]C(=C)SC + [H] | 424.4 |
| methylsulfonyl | C=CC(=C)S(C)(=O)=O | C=[C]C(=C)S(C)(=O)=O + [H] | 425.1 |
| 2-thienyl | C=CC(=C)c1cccs1 | C=[C]C(=C)c1cccs1 + [H] | 425.3 |
| difluoromethyl | C=CC(=C)C(F)F | C=[C]C(=C)C(F)F + [H] | 425.7 |
| cyclobutyl | C=CC(=C)C1CCC1 | C=[C]C(=C)C1CCC1 + [H] | 425.8 |
| methoxymethyl | C=CC(=C)COC | C=[C]C(=C)COC + [H] | 426.1 |
| aminomethyl | C=CC(=C)CN | C=[C]C(=C)CN + [H] | 426.4 |
| 2-hydroxyethyl | C=CC(=C)CCO | C=[C]C(=C)CCO + [H] | 426.5 |
| oxiranyl | C=CC(=C)C1CO1 | C=[C]C(=C)C1CO1 + [H] | 426.7 |
| hydroxymethyl | C=CC(=C)CO | C=[C]C(=C)CO + [H] | 426.8 |
| formyl | C=CC(=C)C=O | C=[C]C(=C)C=O + [H] | 427.8 |
| trifluoromethyl | C=CC(=C)C(F)(F)F | C=[C]C(=C)C(F)(F)F + [H] | 429.0 |
| carboxymethyl | C=CC(=C)CC(=O)O | C=[C]C(=C)CC(=O)O + [H] | 429.6 |
| fluoromethyl | C=CC(=C)CF | C=[C]C(=C)CF + [H] | 429.6 |
| methyl | isoprene, C=CC(=C)C | C=[C]C(=C)C + [H] | 430.7 |
| mercapto | C=CC(=C)S | C=[C]C(=C)S + [H] | 431.6 |
| propargyl | C#CCC(=C)C=C | C#CCC(=C)[C]=C + [H] | 432.0 |
| cyanomethyl | C=CC(=C)CC#N | C=[C]C(=C)CC#N + [H] | 433.3 |
| dimethylamino | C=CC(=C)N(C)C | C=[C]C(=C)N(C)C + [H] | 434.7 |
| ethynyl | C#CC(=C)C=C | C#CC(=C)[C]=C + [H] | 436.3 |
| propynyl | C=CC(=C)C#CC | C=[C]C(=C)C#CC + [H] | 436.5 |
| chloro | C=CC(=C)Cl | C=[C]C(=C)Cl + [H] | 437.2 |
| hydroxy | C=CC(=C)O | C=[C]C(=C)O + [H] | 442.5 |
| fluoro | C=CC(=C)F | C=[C]C(=C)F + [H] | 443.7 |
| methoxy | C=CC(=C)OC | C=[C]C(=C)OC + [H] | 450.7 |